Computed bonds broken and formed (isolated molecules, 298.15 K, bond dissociation enthalpies in kJ/mol, machine-learned potential, ±2 kJ/mol)

C=Cc1cc(N)on1 + hydrogen peroxide (OO) → water (O) + C=C(O)c1cc(N)on1
Broken: H-C in C=Cc1cc(N)on1 453.2, O-O in hydrogen peroxide (OO) 209.5
Formed: H-O in water (O) 496.4, C-O in C=C(O)c1cc(N)on1 457.9
ΔH = 662.7 - 954.3 = -291.6 kJ/mol